Bonds broken and formed (computed, isolated molecules, 298.15 K, bond dissociation enthalpies in kcal/mol, machine-learned potential, ±0.5 kcal/mol)

C=CCOc1nnns1 + S (hydrogen sulfide) -> C=CS + COc1nnns1
Broken: C-C in C=CCOc1nnns1 100.9, S-H in S (hydrogen sulfide) 90.9
Formed: C-S in C=CS 86.2, C-H in COc1nnns1 100.7
ΔH = 191.8 - 186.9 = 4.9 kcal/mol